## Proton affinities, calculated (isolated molecules, 298.15 K, ±0.02 eV)

### CC(=C=O)c1ccc(C(F)(F)F)cc1

| ion formed | atom | proton affinity (eV) |
| --- | --- | --- |
| CC(=C=[OH+])c1ccc(C(F)(F)F)cc1 | O | 7.106 |

### CN(CC(N)=O)[N+](=O)[O-]

| ion formed | atom | proton affinity (eV) |
| --- | --- | --- |
| CN(CC(N)=[OH+])[N+](=O)[O-] | O | 8.964 |
| C[NH+](CC(N)=O)[N+](=O)[O-] | N | 8.649 |

### COCc1cnn[nH]1

| ion formed | atom | proton affinity (eV) |
| --- | --- | --- |
| COCc1c[nH+]n[nH]1 | N | 9.594 |
| COCc1cn[nH+][nH]1 | N | 9.131 |
| C[OH+]Cc1cnn[nH]1 | O | 7.970 |

### CC(=O)c1coc(C)n1

| ion formed | atom | proton affinity (eV) |
| --- | --- | --- |
| CC(=O)c1coc(C)[nH+]1 | N | 9.344 |